Conformers of O=S(=O)(N[C@H]1SCC[C@@H]2NCCC[C@H](O)C[C@H]12)c1cnon1 (calculated, isolated molecules, atoms numbered as in the SMILES, hydrogens last, ±0.4 kJ/mol)

conformer: shape, energy above the lowest (kJ/mol)
1: O1-S2-N4-C5 65°; S2-N4-C5-S6 119°; C13-C14-O15-H38 -63°; O1-S2-C18-C19 -21°; N4 on C5 equatorial; N10 on C9 axial; C16 on C17 equatorial; hydrogen bond O15-H···N10 1.79 Å, 0.0
2: O1-S2-N4-C5 -163°; S2-N4-C5-S6 86°; C13-C14-O15-H38 -63°; O1-S2-C18-C19 -47°; N4 on C5 equatorial; N10 on C9 axial; C16 on C17 equatorial; hydrogen bond O15-H···N10 1.86 Å, 6.1
3: O1-S2-N4-C5 39°; S2-N4-C5-S6 88°; C13-C14-O15-H38 55°; O1-S2-C18-C19 -2°; N4 on C5 equatorial; N10 on C9 axial; C16 on C17 equatorial, 16.3
4: O1-S2-N4-C5 60°; S2-N4-C5-S6 99°; C13-C14-O15-H38 153°; O1-S2-C18-C19 154°; N4 on C5 equatorial; N10 on C9 axial; C16 on C17 equatorial; hydrogen bond O15-H···O1 1.96 Å, 20.6
5: O1-S2-N4-C5 -24°; S2-N4-C5-S6 105°; C13-C14-O15-H38 -55°; O1-S2-C18-C19 -161°; N4 on C5 equatorial; N10 on C9 axial; C16 on C17 equatorial, 21.1